Calculated effects of one substituent (gas phase, 298.15 K, ±2 kJ/mol)

**Bond dissociation enthalpy**

substituent: molecule | product | bond dissociation enthalpy (kJ/mol)
- bromo: CC(C)(CBr)[N+](=O)[O-] | [CH2]C(C)(CBr)[N+](=O)[O-] + [H] | 430
- methoxy: COCC(C)(C)[N+](=O)[O-] | [CH2]C(C)(COC)[N+](=O)[O-] + [H] | 430
- chloro: CC(C)(CCl)[N+](=O)[O-] | [CH2]C(C)(CCl)[N+](=O)[O-] + [H] | 431
- benzyl: CC(C)(CCc1ccccc1)[N+](=O)[O-] | [CH2]C(C)(CCc1ccccc1)[N+](=O)[O-] + [H] | 431
- acetoxy: CC(=O)OCC(C)(C)[N+](=O)[O-] | [CH2]C(C)(COC(C)=O)[N+](=O)[O-] + [H] | 431
- nitro: CC(C)(C[N+](=O)[O-])[N+](=O)[O-] | [CH2]C(C)(C[N+](=O)[O-])[N+](=O)[O-] + [H] | 432
- trifluoromethyl: CC(C)(CC(F)(F)F)[N+](=O)[O-] | [CH2]C(C)(CC(F)(F)F)[N+](=O)[O-] + [H] | 432
- cyano: CC(C)(CC#N)[N+](=O)[O-] | [CH2]C(C)(CC#N)[N+](=O)[O-] + [H] | 436

substituent: molecule | product | bond dissociation enthalpy (kJ/mol)
- H: CC(=O)NCC(=O)OC(C)=O | [CH2]NC(C)=O + CC(=O)O[C]=O | 348
- allyl: C=CCCC(=O)OC(=O)CNC(C)=O | C=CCCC(=O)O[C]=O + [CH2]NC(C)=O | 349
- trifluoromethyl: CC(=O)NCC(=O)OC(=O)CC(F)(F)F | [CH2]NC(C)=O + O=[C]OC(=O)CC(F)(F)F | 354
- carbamoyl: CC(=O)NCC(=O)OC(=O)CC(N)=O | [CH2]NC(C)=O + NC(=O)CC(=O)O[C]=O | 355
- oxiranyl: CC(=O)NCC(=O)OC(=O)CC1CO1 | [CH2]NC(C)=O + O=[C]OC(=O)CC1CO1 | 357
- 4-chlorophenyl: CC(=O)NCC(=O)OC(=O)Cc1ccc(Cl)cc1 | [CH2]NC(C)=O + O=[C]OC(=O)Cc1ccc(Cl)cc1 | 361

**Deprotonation enthalpy**

substituent: molecule | product | deprotonation enthalpy (kJ/mol)
- carboxy: CN(CC(=O)O)C(=O)Cc1ccccc1 | CN(CC(=O)O)C(=O)[CH-]c1ccccc1 | 1420
- cyano: CN(CC#N)C(=O)Cc1ccccc1 | CN(CC#N)C(=O)[CH-]c1ccccc1 | 1454
- hydroxymethyl: CN(CCO)C(=O)Cc1ccccc1 | CN(CCO)C(=O)[CH-]c1ccccc1 | 1470
- acetyl: CC(=O)CN(C)C(=O)Cc1ccccc1 | CC(=O)CN(C)C(=O)[CH-]c1ccccc1 | 1471
- formyl: CN(CC=O)C(=O)Cc1ccccc1 | CN(CC=O)C(=O)[CH-]c1ccccc1 | 1476
- methylthio: CSCN(C)C(=O)Cc1ccccc1 | CSCN(C)C(=O)[CH-]c1ccccc1 | 1481
- aminomethyl: CN(CCN)C(=O)Cc1ccccc1 | CN(CCN)C(=O)[CH-]c1ccccc1 | 1487
- methyl: CCN(C)C(=O)Cc1ccccc1 | CCN(C)C(=O)[CH-]c1ccccc1 | 1499